Distorted molecules, calculated positions (Å) and forces (eV/Å, ±0.009). Atoms in the order of the SMILES, hydrogens last

# Cc1ccc(-c2ccc(C(C)C)s2)cc1

Energy above the relaxed shape: 2.148 eV

31
positions, forces
C 3.882 -3.950 1.374 0.024 -0.016 -0.005
C 2.956 -2.853 0.932 -0.021 0.003 0.007
C 1.576 -3.040 0.903 0.026 0.009 -0.011
C 0.722 -2.031 0.474 -0.013 0.035 -0.005
C 1.225 -0.793 0.069 0.106 -0.034 -0.034
C 0.342 0.282 -0.388 -0.020 -0.195 0.170
C 0.617 1.292 -1.271 -0.183 -0.005 0.085
C -0.485 2.165 -1.480 -0.286 0.340 -0.129
C -1.595 1.820 -0.760 0.644 -1.876 1.255
C -2.942 2.275 -0.497 0.948 7.880 -7.305
C -3.185 3.148 0.647 -0.395 -0.842 2.449
C -4.066 1.578 -1.106 -1.154 -2.185 0.939
S -1.281 0.414 0.189 0.884 -0.558 0.038
C 2.611 -0.599 0.108 -0.049 -0.014 0.005
C 3.457 -1.615 0.527 0.036 0.006 0.000
H 4.660 -3.565 2.032 0.000 0.000 -0.007
H 4.375 -4.414 0.518 -0.012 0.015 0.013
H 3.340 -4.728 1.908 -0.004 -0.004 -0.001
H 1.162 -3.990 1.214 -0.006 -0.009 0.004
H -0.345 -2.210 0.442 0.005 0.002 0.003
H 1.568 1.391 -1.771 0.004 0.021 -0.030
H -0.466 3.015 -2.147 -0.030 0.017 0.004
H -2.865 3.315 -1.463 -0.055 -2.112 1.920
H -3.257 2.378 1.416 -0.233 0.474 1.209
H -4.124 3.703 0.637 0.070 -0.219 -0.304
H -2.381 3.827 0.925 0.096 -0.218 -0.308
H -5.014 2.117 -1.119 0.300 0.184 0.151
H -3.901 1.140 -2.089 0.322 0.179 0.148
H -4.152 0.765 -0.384 -0.997 -0.870 -0.261
H 3.022 0.361 -0.170 0.004 0.002 -0.005
H 4.525 -1.438 0.555 -0.014 -0.009 0.003

# CC[C@H]1CC[C@H]1C(C)=O

Energy above the relaxed shape: 1.514 eV

23
positions, forces
C -2.508 0.687 0.672 -1.835 2.051 0.744
C -1.043 0.606 0.682 2.336 -1.219 -2.060
C -0.503 -0.452 -0.436 -4.100 -0.253 4.470
C -0.710 0.023 -1.803 2.138 3.191 -0.054
C 0.931 0.427 -1.741 -2.637 -0.994 -1.671
C 0.920 -0.499 -0.567 6.034 -2.237 1.265
C 1.868 -0.060 0.647 -1.755 1.557 -1.725
C 2.025 -1.013 1.774 4.261 0.933 -2.049
O 2.271 1.095 0.644 0.236 -1.067 0.346
H -2.845 1.493 1.404 0.276 -1.049 -0.774
H -3.029 -0.217 0.924 -0.014 -0.574 0.266
H -2.923 1.014 -0.292 0.334 -0.118 0.129
H -0.597 0.341 1.637 -0.233 -0.120 0.217
H -0.572 1.539 0.381 -0.149 0.368 0.178
H -0.985 -1.398 -0.140 0.034 0.125 -0.289
H -0.877 -0.734 -2.461 -0.348 -2.076 -2.046
H -1.416 0.827 -1.972 -0.056 0.155 0.033
H 1.093 1.451 -1.554 0.095 1.041 0.625
H 1.464 0.157 -2.633 0.379 -0.292 -0.215
H 1.336 -1.579 -0.819 -0.991 1.913 0.111
H 2.424 -0.470 2.592 0.024 0.075 1.041
H 2.752 -1.790 1.435 -0.280 0.533 0.348
H 1.165 -1.498 1.857 -3.750 -1.942 1.113

# C=CO[C@H](/C=C\c1cccs1)OC(C)=O

Energy above the relaxed shape: 0.580 eV

27
positions, forces
C -0.852 -1.655 1.913 -1.111 -0.105 2.086
C -1.606 -0.547 1.907 0.754 0.054 0.055
O -1.651 0.418 0.944 0.721 -0.317 -0.846
C -0.881 0.118 -0.226 -2.604 2.593 -0.902
C -0.789 1.430 -1.061 -1.650 -2.880 1.227
C 0.251 2.214 -1.038 1.594 0.744 0.201
C 1.454 2.075 -0.227 -0.999 -1.358 2.092
C 1.565 1.505 1.075 1.442 1.477 -2.178
C 2.911 1.582 1.547 -0.444 0.222 -0.535
C 3.780 2.166 0.656 -2.076 -0.331 -0.533
S 2.928 2.619 -0.789 1.512 0.322 0.091
O -1.668 -0.822 -0.962 0.290 -0.129 -0.212
C -1.040 -1.909 -1.456 2.969 0.065 0.869
C -1.990 -2.763 -2.216 0.071 -2.033 1.061
O 0.176 -2.124 -1.262 -3.093 0.321 -0.669
H -0.923 -2.242 2.872 0.253 0.530 -1.388
H -0.237 -1.978 1.112 0.400 -0.310 -0.427
H -2.172 -0.208 2.757 -0.205 -0.207 0.114
H 0.068 -0.246 -0.025 1.596 -0.906 0.564
H -1.665 1.636 -1.653 -0.042 0.093 -0.169
H 0.237 3.044 -1.695 0.032 0.827 -0.550
H 0.723 1.199 1.619 -0.817 -0.461 0.697
H 3.209 1.252 2.516 0.167 -0.209 0.408
H 4.813 2.303 0.734 1.196 0.229 0.101
H -2.362 -2.254 -3.072 -0.443 0.491 -0.545
H -2.836 -3.088 -1.539 0.851 0.572 -0.820
H -1.454 -3.681 -2.543 -0.365 0.707 0.207

# FC(F)c1cccc(Cc2ccncc2)c1

Energy above the relaxed shape: 6.168 eV

27
positions, forces
F 0.086 2.770 -3.222 0.450 -0.568 -2.175
C -0.105 3.549 -2.196 -3.924 -4.354 4.604
F 0.956 4.164 -1.880 2.857 2.286 0.184
C -0.450 2.453 -0.872 -0.369 6.699 -6.064
C -1.591 2.606 -0.211 -3.087 1.145 -0.467
C -1.789 1.663 0.762 -5.987 3.646 1.777
C -0.882 0.838 1.211 4.721 -4.885 0.305
C 0.380 0.670 0.546 -3.893 5.067 -3.042
C 1.363 -0.333 0.856 -1.740 -0.769 -13.514
C 0.834 -1.635 0.593 -0.420 -6.633 1.750
C 0.778 -2.684 1.678 1.120 4.792 -1.843
C 0.362 -3.932 1.441 -2.572 -4.312 -2.829
N -0.140 -4.538 0.245 1.710 6.871 -0.826
C -0.071 -3.402 -0.788 0.946 -4.848 6.913
C 0.461 -2.199 -0.647 0.263 2.963 1.778
C 0.494 1.636 -0.619 3.792 -7.096 5.631
H -1.010 4.131 -2.265 0.077 0.797 -0.605
H -2.385 3.375 -0.581 1.453 -1.586 1.045
H -2.775 1.808 1.346 1.524 -0.751 -0.922
H -1.081 0.001 1.879 -0.472 0.618 0.523
H 1.565 -0.205 1.687 3.880 1.498 14.380
H 2.258 -0.148 0.241 -0.168 -0.121 0.154
H 1.151 -2.364 2.642 -0.209 -0.258 0.183
H 0.192 -4.705 2.147 0.649 -0.032 1.481
H -0.401 -3.732 -1.628 -2.046 -1.776 -5.357
H 0.375 -1.560 -1.472 0.174 0.889 -1.278
H 1.455 1.461 -0.979 1.268 0.715 -1.787

# O=P(O)(O)O/C=C\Cl

Energy above the relaxed shape: 2.546 eV

12
positions, forces
O 1.268 1.449 -0.982 0.282 -0.355 0.135
P -0.118 1.069 -0.761 0.794 4.512 -5.358
O -1.131 2.214 -0.401 -0.531 2.687 -1.166
O -0.840 0.363 -1.965 0.386 -0.054 -0.841
O -0.638 0.338 0.354 2.270 -9.464 8.126
C 0.595 -0.909 0.695 -1.980 1.212 -0.189
C 0.318 -1.961 1.455 -1.091 0.882 -0.187
Cl -1.223 -2.246 2.145 0.169 -0.071 -0.026
H -0.766 2.843 0.226 -0.047 0.008 -0.120
H -0.402 0.558 -2.798 -0.079 -0.036 -0.056
H 1.577 -0.740 0.279 -0.319 0.667 -0.274
H 1.078 -2.692 1.677 0.144 0.012 -0.044

# O[C@H]1C[C@H]1/C=C/Cl

Energy above the relaxed shape: 5.608 eV

14
positions, forces
O -2.017 0.740 -0.147 -1.458 1.752 -4.340
C -0.906 0.965 0.653 -4.535 12.362 -8.924
C -0.535 0.165 1.509 -0.237 -15.442 7.961
C 0.287 0.190 0.335 1.585 3.158 2.447
C 0.480 -0.733 -0.609 -0.548 -4.436 -6.106
C 1.635 -0.754 -1.356 -1.307 -2.344 -0.781
Cl 1.633 -2.119 -2.754 0.304 2.106 1.977
H -2.012 1.285 -1.177 0.569 -2.251 4.962
H -0.837 2.048 1.029 0.303 -1.094 -1.262
H -0.216 0.249 2.507 0.103 0.126 0.884
H -1.200 -1.095 1.122 1.342 3.348 2.093
H 1.200 0.572 0.511 2.841 2.484 0.838
H -0.464 -1.338 -0.949 2.140 0.782 0.478
H 2.613 -0.241 -1.215 -1.101 -0.553 -0.229